**Conformers, computed (gas phase, atoms numbered as in the SMILES, hydrogens last, from a machine-learned potential, ±0.4 kJ/mol)**

C(=N/c1cccc2nncnc12)/C1CC1

conformer: shape | relative energy (kJ/mol)
1: C1-N2-C3-C4 -118°; N2-C1-C13-C14 150° | 0.00
2: C1-N2-C3-C4 126°; N2-C1-C13-C14 -40° | 12.19

COc1nccn1C(=O)N[C@H]1CNCCc2ccccc21

1: C1-O2-C3-N4 0°; C6-N7-C8-O9 1°; N7-C8-N10-C11 -176°; C8-N10-C11-C12 84° | 0.00
2: C1-O2-C3-N4 -1°; C6-N7-C8-O9 0°; N7-C8-N10-C11 -174°; C8-N10-C11-C12 90° | 2.96
3: C1-O2-C3-N4 -1°; C6-N7-C8-O9 3°; N7-C8-N10-C11 -177°; C8-N10-C11-C12 -48° | 5.93
4: C1-O2-C3-N4 0°; C6-N7-C8-O9 -4°; N7-C8-N10-C11 174°; C8-N10-C11-C12 147° | 9.16
5: C1-O2-C3-N4 -1°; C6-N7-C8-O9 -1°; N7-C8-N10-C11 -177°; C8-N10-C11-C12 79° | 11.54

OCC[C@H]1C=C1Br

1: H8-O1-C2-C3 -59°; O1-C2-C3-C4 69°; C2-C3-C4-C5 -149° | 0.00
2: H8-O1-C2-C3 -179°; O1-C2-C3-C4 -63°; C2-C3-C4-C5 88° | 2.94
3: H8-O1-C2-C3 59°; O1-C2-C3-C4 -62°; C2-C3-C4-C5 95° | 3.25
4: H8-O1-C2-C3 175°; O1-C2-C3-C4 -64°; C2-C3-C4-C5 -147° | 3.26
5: H8-O1-C2-C3 -178°; O1-C2-C3-C4 -176°; C2-C3-C4-C5 -146° | 4.00

C#CNC(=O)NO

1: C2-N3-C4-O5 -179°; N3-C4-N6-O7 -168°; C4-N6-O7-H11 -7°; hydrogen bond O7-H···O5 1.97 Å | 0.00
2: C2-N3-C4-O5 1°; N3-C4-N6-O7 23°; C4-N6-O7-H11 -126° | 0.68
3: C2-N3-C4-O5 -156°; N3-C4-N6-O7 42°; C4-N6-O7-H11 -106° | 8.09
4: C2-N3-C4-O5 1°; N3-C4-N6-O7 175°; C4-N6-O7-H11 -2°; hydrogen bond O7-H···O5 1.95 Å | 12.27
5: C2-N3-C4-O5 3°; N3-C4-N6-O7 -23°; C4-N6-O7-H11 -70° | 12.83

C[C@H]([C@H]1CC[C@@]2(C(C)(C)C)CCCN[C@H]12)n1cnnn1

1: C1-C2-C3-C4 68°; C5-C6-C7-C8 -151°; C1-C2-N16-C17 -122°; C5 on C6 equatorial; C7 on C6 axial; C3 on C15 equatorial | 0.00
2: C1-C2-C3-C4 157°; C5-C6-C7-C8 -147°; C1-C2-N16-C17 -138°; C5 on C6 equatorial; C7 on C6 axial; C3 on C15 equatorial | 0.16
3: C1-C2-C3-C4 156°; C5-C6-C7-C8 -59°; C1-C2-N16-C17 -141°; C5 on C6 equatorial; C7 on C6 axial; C3 on C15 equatorial | 5.38
4: C1-C2-C3-C4 -62°; C5-C6-C7-C8 -26°; C1-C2-N16-C17 -140°; C5 on C6 equatorial; C7 on C6 axial; C3 on C15 equatorial | 7.38

C[C@H]([C@H]1CC[C@@]2(C(C)(C)C)CCCN[C@@H]12)n1cnnn1

1: C1-C2-C3-C4 63°; C5-C6-C7-C8 -66°; C1-C2-N16-C17 -128° | 0.00
2: C1-C2-C3-C4 -178°; C5-C6-C7-C8 -63°; C1-C2-N16-C17 25° | 7.79
3: C1-C2-C3-C4 60°; C5-C6-C7-C8 177°; C1-C2-N16-C17 -104° | 9.70
4: C1-C2-C3-C4 -173°; C5-C6-C7-C8 -168°; C1-C2-N16-C17 32°; C5 on C6 axial; C7 on C6 equatorial; C3 on C15 equatorial | 14.54